## Geometry (calculated, isolated molecules, Å, at the energy minimum)

28
C14H11BrN2
C -0.94 -1.04 -2.18
Br 2.62 -1.22 -5.17
H 2.27 0.16 -2.59
C -0.71 0.69 2.02
H 1.43 -0.98 4.07
H -2.34 1.35 0.79
N 0.05 0.27 -0.71
N -1.83 -0.85 -1.14
H -0.80 2.82 1.84
H -0.06 -2.38 -5.15
H 0.71 0.80 -0.17
C 0.71 2.23 3.25
C 0.94 -0.14 3.58
C -1.78 0.43 0.99
H -0.37 -1.39 2.43
C 0.00 -1.82 -4.23
H 1.00 3.24 3.47
C 0.26 -0.34 -1.93
H -2.49 -0.31 1.34
H 2.12 1.34 4.59
C 1.35 -0.36 -2.79
C 1.18 -1.12 -3.94
C 1.33 1.16 3.87
H -1.98 -2.32 -3.57
C -1.07 -1.78 -3.36
C -0.31 1.99 2.32
C -0.07 -0.37 2.66
C -1.21 -0.08 -0.30
SMILES: Brc1ccc2nc(Cc3ccccc3)[nH]c2c1

17
C9H5BrN2
H -1.70 0.96 -2.13
C 0.26 0.54 -1.33
Br 3.91 0.98 -2.75
C 0.98 0.05 -0.23
N 1.12 0.93 -2.35
C -1.02 -0.36 0.96
C 2.30 0.68 -1.87
H 3.12 -0.10 -0.08
C -1.13 0.58 -1.29
H 0.93 -0.78 1.77
C -1.72 -0.81 2.13
C 0.37 -0.40 0.93
N 2.31 0.15 -0.61
C -1.76 0.13 -0.14
H -2.83 -1.52 3.97
C -2.31 -1.19 3.11
H -2.84 0.15 -0.07
SMILES: C#Cc1ccc2nc(Br)[nH]c2c1